**Reaction energies (calculated, gas phase, 298.15 K, machine-learned potential, ±0.7 kcal/mol)**

reaction	type	reaction enthalpy (kcal/mol)	Gibbs energy of reaction (kcal/mol)	log10 K
C=CC=C(O)CSC + chlorine (ClCl) → C=CC=C(O)CSCCl + hydrogen chloride (Cl)	chlorination of a saturated carbon	-25.6	-25.0	18.3
C=CC=C(O)CSC + hydrogen chloride (Cl) → C=CC(Cl)C(O)CSC	addition of hydrogen chloride to the C=C bond	-5.0	5.7	-4.2
C=CC=C(O)CSC + water (O) → C=CCC(O)(O)CSC	addition of water to the C=C bond	-11.3	0.2	-0.2
C=CC=C(O)CSC + hydrogen ([H][H]) → CCC=C(O)CSC	hydrogenation of the C=C bond	-25.6	-17.4	12.8
NCCOC(=O)c1cccc([N+](=O)[O-])c1 + nitric acid (O[N+](=O)[O-]) → NCCOC(=O)c1ccc([N+](=O)[O-])c([N+](=O)[O-])c1 + water (O)	nitration of the aromatic ring with nitric acid	-18.2	-16.6	12.2
NCCOC(=O)c1cccc([N+](=O)[O-])c1 + methane (C) → ethylamine (CCN) + COC(=O)c1cccc([N+](=O)[O-])c1	exchange of groups with methane	5.9	3.6	-2.6
NCCOC(=O)c1cccc([N+](=O)[O-])c1 + chlorine (ClCl) → NCCOC(=O)c1cc([N+](=O)[O-])ccc1Cl + hydrogen chloride (Cl)	chlorination of the aromatic ring	-23.3	-22.7	16.7
NCCOC(=O)c1cccc([N+](=O)[O-])c1 + chlorine (ClCl) → NC(Cl)COC(=O)c1cccc([N+](=O)[O-])c1 + hydrogen chloride (Cl)	chlorination of a saturated carbon	-33.8	-32.7	24.0
NCc1cocc1-c1ccccc1 + chlorine (ClCl) → NC(Cl)c1cocc1-c1ccccc1 + hydrogen chloride (Cl)	chlorination of a saturated carbon	-33.8	-33.1	24.2
NCc1cocc1-c1ccccc1 + methane (C) → methylamine (CN) + Cc1cocc1-c1ccccc1	exchange of groups with methane	4.5	2.1	-1.6
NCc1cocc1-c1ccccc1 + nitric acid (O[N+](=O)[O-]) → NCc1cocc1-c1ccc([N+](=O)[O-])cc1 + water (O)	nitration of the aromatic ring with nitric acid	-31.4	-29.9	21.9
NCc1cocc1-c1ccccc1 + chlorine (ClCl) → NCc1c(-c2ccccc2)coc1Cl + hydrogen chloride (Cl)	chlorination of the aromatic ring	-27.7	-27.3	20.0
O=CC1CCC(O)C1 + hydrogen ([H][H]) → OCC1CCC(O)C1	hydrogenation of the C=O bond	-17.8	-9.1	6.7
O=CC1CCC(O)C1 → O=CC1C=CCC1 + water (O)	loss of water	10.6	-1.9	1.4
O=CC1CCC(O)C1 → O=CC1CCC(=O)C1 + hydrogen ([H][H])	loss of hydrogen from the alcohol	13.8	4.2	-3.0
O=CC1CCC(O)C1 + hydrogen peroxide (OO) → O=C(O)C1CCC(O)C1 + water (O)	oxidation of the C(=O)-H group with hydrogen peroxide	-89.2	-87.8	64.4
Cc1ccc(C=CC[SiH3])cc1 + chlorine (ClCl) → Cc1ccc(C=CC([SiH3])Cl)cc1 + hydrogen chloride (Cl)	chlorination of a saturated carbon	-27.3	-26.6	19.5
Cc1ccc(C=CC[SiH3])cc1 + 1,3-butadiene (C=CC=C) → Cc1ccc(C2CC=CCC2C[SiH3])cc1	Diels-Alder reaction with 1,3-butadiene	-36.3	-21.0	15.4
Cc1ccc(C=CC[SiH3])cc1 + hydrogen bromide (Br) → Cc1ccc(CC(Br)C[SiH3])cc1	addition of hydrogen bromide to the C=C bond	-14.6	-3.5	2.6
Cc1ccc(C=CC[SiH3])cc1 + hydrogen ([H][H]) → Cc1ccc(CCC[SiH3])cc1	hydrogenation of the C=C bond	-25.2	-16.4	12.0
COC(=O)CNC(=O)NCO + methane (C) → CNC(=O)NCO + methyl acetate (COC(C)=O)	exchange of groups with methane	3.9	0.7	-0.5
COC(=O)CNC(=O)NCO → COC(=O)CNC(=O)NC=O + hydrogen ([H][H])	loss of hydrogen from the alcohol	7.0	-1.3	0.9
COC(=O)CNC(=O)NCO + water (O) → methanol (CO) + O=C(O)CNC(=O)NCO	hydrolysis of the C(=O)-O bond	5.7	4.5	-3.3
COC(=O)CNC(=O)NCO + methane (C) → CCNC(=O)NCO + methyl formate (COC=O)	exchange of groups with methane	8.9	6.7	-4.9
C=Cc1ccc(C(C)(C)C)[nH]1 + nitric acid (O[N+](=O)[O-]) → C=Cc1cc([N+](=O)[O-])c(C(C)(C)C)[nH]1 + water (O)	nitration of the aromatic ring with nitric acid	-29.6	-27.4	20.1
C=Cc1ccc(C(C)(C)C)[nH]1 + 1,3-butadiene (C=CC=C) → CC(C)(C)c1ccc(C2CC=CCC2)[nH]1	Diels-Alder reaction with 1,3-butadiene	-36.5	-21.2	15.5
C=Cc1ccc(C(C)(C)C)[nH]1 + bromine (BrBr) → CC(C)(C)c1ccc(C(Br)CBr)[nH]1	addition of bromine to the C=C bond	-25.6	-14.1	10.3
C=Cc1ccc(C(C)(C)C)[nH]1 + chlorine (ClCl) → C=Cc1cc(Cl)c(C(C)(C)C)[nH]1 + hydrogen chloride (Cl)	chlorination of the aromatic ring	-27.2	-26.4	19.4
c1cnc2c(c1)CCCC1NCNC21 + chlorine (ClCl) → ClC1NC2CCCc3cccnc3C2N1 + hydrogen chloride (Cl)	chlorination of a saturated carbon	-34.8	-34.6	25.3
c1cnc2c(c1)CCCC1NCNC21 + nitric acid (O[N+](=O)[O-]) → O=[N+]([O-])c1cnc2c(c1)CCCC1NCNC21 + water (O)	nitration of the aromatic ring with nitric acid	-27.3	-25.8	18.9
c1cnc2c(c1)CCCC1NCNC21 + chlorine (ClCl) → Clc1ccnc2c1CCCC1NCNC21 + hydrogen chloride (Cl)	chlorination of the aromatic ring	-29.0	-28.4	20.8
c1cnc2c(c1)CCCC1NCNC21 + nitric acid (O[N+](=O)[O-]) → O=[N+]([O-])c1ccnc2c1CCCC1NCNC21 + water (O)	nitration of the aromatic ring with nitric acid	-25.1	-23.7	17.4
COP(OC)OCC(N)=O + water (O) → COP(OC)OCC(=O)O + ammonia (N)	hydrolysis of the C(=O)-N bond	3.7	4.2	-3.1
COP(OC)OCC(N)=O + chlorine (ClCl) → COP(OCCl)OCC(N)=O + hydrogen chloride (Cl)	chlorination of a saturated carbon	-29.5	-28.3	20.8
COP(OC)OCC(N)=O + methane (C) → acetamide (CC(N)=O) + trimethyl phosphite (COP(OC)OC)	exchange of groups with methane	6.2	2.1	-1.5
COP(OC)OCC(N)=O + chlorine (ClCl) → COP(OC)OC(Cl)C(N)=O + hydrogen chloride (Cl)	chlorination of a saturated carbon	-27.6	-27.3	20.0
CC(=O)CC(Cl)CO + water (O) → CC(O)(O)CC(Cl)CO	hydration of the carbonyl group	-5.2	7.0	-5.2
CC(=O)CC(Cl)CO + hydrogen cyanide (C#N) → CC(O)(C#N)CC(Cl)CO	addition of hydrogen cyanide to the carbonyl group	-10.0	2.2	-1.6
CC(=O)CC(Cl)CO → C=C(Cl)CC(C)=O + water (O)	loss of water	10.9	-1.2	0.9
CC(=O)CC(Cl)CO + methanol (CO) → COC(C)(O)CC(Cl)CO	addition of methanol to the carbonyl group	-9.0	4.3	-3.2
CC(=O)C(O)C(F)F + methane (C) → CC(=O)C(C)O + FCF	exchange of groups with methane	5.9	4.0	-2.9
CC(=O)C(O)C(F)F + water (O) → CC(O)(O)C(O)C(F)F	hydration of the carbonyl group	-5.2	7.0	-5.1
CC(=O)C(O)C(F)F + hydrogen ([H][H]) → CC(O)C(O)C(F)F	hydrogenation of the C=O bond	-15.5	-6.2	4.6
CC(=O)C(O)C(F)F + methylamine (CN) → CN=C(C)C(O)C(F)F + water (O)	imine formation with methylamine	-2.0	-1.0	0.8